Computed conformers (gas phase, atoms numbered as in the SMILES, hydrogens last, ±0.1 kcal/mol)

CS(=O)(=O)N1CC[C@@H](C=O)CC1=O

conformer: shape, ΔE (kcal/mol)
1: C1-S2-N5-C6 -110°; C7-C8-C9-O10 107°, 0.00
2: C1-S2-N5-C6 -132°; C7-C8-C9-O10 115°, 0.32
3: C1-S2-N5-C6 110°; C7-C8-C9-O10 -4°, 0.82
4: C1-S2-N5-C6 -107°; C7-C8-C9-O10 -9°, 0.82
5: C1-S2-N5-C6 133°; C7-C8-C9-O10 -15°, 1.25

O=C(O)CNC(=O)OCF

1: O1-C2-O3-H11 0°; O1-C2-C4-N5 2°; C2-C4-N5-C6 179°; C4-N5-C6-O7 -1°; N5-C6-O8-C9 -173°, 0.00
2: O1-C2-O3-H11 0°; O1-C2-C4-N5 -4°; C2-C4-N5-C6 -83°; C4-N5-C6-O7 -15°; N5-C6-O8-C9 173°, 0.49
3: O1-C2-O3-H11 1°; O1-C2-C4-N5 -178°; C2-C4-N5-C6 80°; C4-N5-C6-O7 11°; N5-C6-O8-C9 -171°, 1.90
4: O1-C2-O3-H11 0°; O1-C2-C4-N5 0°; C2-C4-N5-C6 179°; C4-N5-C6-O7 1°; N5-C6-O8-C9 180°, 2.32
5: O1-C2-O3-H11 0°; O1-C2-C4-N5 177°; C2-C4-N5-C6 179°; C4-N5-C6-O7 3°; N5-C6-O8-C9 173°, 2.61

16
O=C(O)CNC(=O)OCF conformer 1, 0.00 kcal/mol
O -2.6549 -0.8374 1.1746
C -1.8682 -0.2293 1.8508
O -2.0875 0.1112 3.1280
C -0.5188 0.2439 1.3862
N -0.3556 -0.1069 0.0046
C 0.7709 0.2280 -0.6475
O 1.7020 0.8292 -0.1720
O 0.7009 -0.1967 -1.9465
C 1.8744 -0.0305 -2.6804
F 2.6974 -1.1024 -2.4678
H -2.9619 -0.2246 3.3622
H 0.2470 -0.2136 2.0151
H -0.4492 1.3213 1.5399
H -1.0818 -0.6327 -0.4510
H 1.5843 -0.0257 -3.7253
H 2.4009 0.8662 -2.3709

16
O=C(O)CNC(=O)OCF conformer 2, 0.49 kcal/mol
O -1.7539 1.7033 -0.2670
C -1.0444 1.9463 0.6696
O -1.4059 2.7267 1.7023
C 0.3728 1.4446 0.8477
N 0.7784 0.5560 -0.2015
C 0.4220 -0.7513 -0.1183
O 0.0120 -1.3084 0.8664
O 0.6235 -1.3546 -1.3259
C 0.4449 -2.7384 -1.3293
F 1.6097 -3.3447 -0.9489
H -2.3098 3.0183 1.5291
H 1.0397 2.3037 0.8955
H 0.4369 0.9216 1.7989
H 0.8738 0.9230 -1.1322
H 0.2334 -3.0175 -2.3555
H -0.3330 -3.0287 -0.6308

16
O=C(O)CNC(=O)OCF conformer 3, 1.90 kcal/mol
O -1.4530 -3.2681 0.4331
C -1.1893 -2.0999 0.5132
O -0.8085 -1.4993 1.6535
C -1.2747 -1.1516 -0.6669
N -0.8834 0.2060 -0.4163
C 0.4316 0.5249 -0.3888
O 1.3351 -0.1883 -0.7397
O 0.5832 1.7953 0.0915
C 1.8770 2.3089 -0.0054
F 2.0485 2.8636 -1.2429
H -0.7806 -2.1938 2.3240
H -0.6410 -1.5665 -1.4470
H -2.3009 -1.1784 -1.0266
H -1.5100 0.8271 0.0622
H 2.6148 1.5233 0.1202
H 1.9512 3.0968 0.7360

16
O=C(O)CNC(=O)OCF conformer 4, 2.32 kcal/mol
O -1.4263 -1.7450 2.0265
C -0.5689 -2.2184 1.3290
O -0.1787 -3.4987 1.3913
C 0.2026 -1.4644 0.2816
N -0.2542 -0.1050 0.2615
C 0.3006 0.7849 -0.5830
O 1.1835 0.5394 -1.3753
O -0.2613 2.0048 -0.4320
C 0.2880 2.9822 -1.2918
F -0.3922 4.1204 -1.0160
H -0.7098 -3.9195 2.0791
H 1.2666 -1.5321 0.5133
H 0.0596 -1.9566 -0.6814
H -0.9794 0.1714 0.9009
H 1.3424 3.1294 -1.0731
H 0.1275 2.7073 -2.3307

C[S@@](=O)CC(=O)/C=C(/O)CC#N

1: C1-S2-C4-C5 -46°; S2-C4-C5-O6 112°; C4-C5-C7-C8 170°; C7-C8-O9-H19 3°; C7-C8-C10-C11 -74°, 0.00
2: C1-S2-C4-C5 -49°; S2-C4-C5-O6 109°; C4-C5-C7-C8 -172°; C7-C8-O9-H19 0°; C7-C8-C10-C11 119°, 0.65
3: C1-S2-C4-C5 176°; S2-C4-C5-O6 -114°; C4-C5-C7-C8 173°; C7-C8-O9-H19 0°; C7-C8-C10-C11 -118°, 1.71
4: C1-S2-C4-C5 173°; S2-C4-C5-O6 -121°; C4-C5-C7-C8 179°; C7-C8-O9-H19 -4°; C7-C8-C10-C11 115°, 1.92

CC(=O)OCC(=O)OC[N+](=O)[O-]

1: C1-C2-O4-C5 -177°; C2-O4-C5-C6 70°; O4-C5-C6-O7 12°; C5-C6-O8-C9 -173°; C6-O8-C9-N10 80°, 0.00
2: C1-C2-O4-C5 -180°; C2-O4-C5-C6 -65°; O4-C5-C6-O7 162°; C5-C6-O8-C9 -177°; C6-O8-C9-N10 80°, 0.97
3: C1-C2-O4-C5 176°; C2-O4-C5-C6 -78°; O4-C5-C6-O7 4°; C5-C6-O8-C9 -175°; C6-O8-C9-N10 80°, 1.25
4: C1-C2-O4-C5 -180°; C2-O4-C5-C6 -178°; O4-C5-C6-O7 5°; C5-C6-O8-C9 -172°; C6-O8-C9-N10 79°, 2.35

19
CC(=O)OCC(=O)OC[N+](=O)[O-] conformer 1, 0.00 kcal/mol
C 0.4070 1.7785 3.1723
C 0.5885 1.5191 1.7119
O 1.6309 1.3516 1.1380
O -0.6079 1.4900 1.0724
C -0.5119 1.1759 -0.3005
C -0.1201 -0.2658 -0.4999
O -0.0998 -1.1237 0.3283
O 0.1928 -0.4656 -1.8137
C 0.4257 -1.7882 -2.1562
N -0.8791 -2.5296 -2.3460
O -1.9188 -1.9540 -2.0997
O -0.7535 -3.6751 -2.7405
H -0.1480 0.9521 3.6117
H 1.3773 1.8692 3.6456
H -0.1751 2.6852 3.3184
H 0.2053 1.8136 -0.8122
H -1.5024 1.3216 -0.7250
H 0.9271 -1.8162 -3.1151
H 0.9618 -2.3386 -1.3898

19
CC(=O)OCC(=O)OC[N+](=O)[O-] conformer 2, 0.97 kcal/mol
C -1.1264 -2.7904 -1.1794
C -1.2716 -1.3214 -0.9434
O -1.2607 -0.4576 -1.7800
O -1.4173 -1.0522 0.3748
C -1.5695 0.3267 0.6668
C -0.3633 1.1717 0.3403
O -0.3967 2.3603 0.2207
O 0.7769 0.4349 0.2547
C 1.9214 1.1825 0.0232
N 2.4211 1.8191 1.3004
O 1.7880 1.6582 2.3226
O 3.4551 2.4508 1.1718
H -2.0057 -3.3097 -0.8049
H -1.0049 -2.9748 -2.2403
H -0.2638 -3.1608 -0.6298
H -1.7389 0.3878 1.7390
H -2.4138 0.7549 0.1331
H 2.7086 0.5149 -0.3036
H 1.7614 2.0052 -0.6658

19
CC(=O)OCC(=O)OC[N+](=O)[O-] conformer 3, 1.25 kcal/mol
C 0.0457 -0.0092 -3.5902
C -0.5261 -0.0837 -2.2111
O -1.2634 0.7109 -1.6982
O -0.0988 -1.2087 -1.5741
C -0.5144 -1.3080 -0.2304
C 0.3327 -0.4315 0.6562
O 1.1960 0.3152 0.3105
O -0.0247 -0.6341 1.9590
C 0.6149 0.1916 2.8720
N -0.0373 1.5547 2.9159
O -0.9387 1.7962 2.1428
O 0.4285 2.3023 3.7590
H -0.1546 -0.9337 -4.1266
H -0.3863 0.8361 -4.1126
H 1.1250 0.1088 -3.5190
H -0.3922 -2.3460 0.0670
H -1.5547 -1.0109 -0.1057
H 0.4942 -0.2279 3.8627
H 1.6544 0.3780 2.6229

19
CC(=O)OCC(=O)OC[N+](=O)[O-] conformer 4, 2.35 kcal/mol
C -2.5015 -1.3697 -2.6547
C -1.2838 -0.5446 -2.3800
O -0.5566 -0.0529 -3.2010
O -1.0921 -0.3952 -1.0488
C 0.0430 0.3790 -0.7166
C 0.1604 0.4091 0.7797
O -0.4962 -0.1817 1.5798
O 1.1867 1.2526 1.1122
C 1.5225 1.2525 2.4564
N 2.3690 0.0454 2.7956
O 2.5546 -0.7952 1.9405
O 2.7925 0.0338 3.9375
H -3.3876 -0.7815 -2.4222
H -2.5151 -1.6490 -3.7017
H -2.5106 -2.2504 -2.0185
H -0.0396 1.3945 -1.1024
H 0.9534 -0.0563 -1.1292
H 0.6609 1.1919 3.1135
H 2.1402 2.1178 2.6601